**Reaction enthalpies from bond strengths (calculated, isolated molecules, 298.15 K, bond dissociation enthalpies in kJ/mol, ±2 kJ/mol)**

CC(C)CCC(C)Br + F -> CC(F)Br + CCC(C)C; broken C-C in CC(C)CCC(C)Br 373.1, F-H in F 570.3; formed C-F in CC(F)Br 468.2, C-H in CCC(C)C 423.4; ΔH 943.4 - 891.6 = 51.8 kJ/mol

CC(C)CCC(C)C(C)C + CCl -> CC + CC(Cl)CCC(C)C(C)C; broken C-C in CC(C)CCC(C)C(C)C 369.0, C-Cl in CCl 349.7; formed C-C in CC 376.5, C-Cl in CC(Cl)CCC(C)C(C)C 358.6; ΔH 718.7 - 735.1 = -16.4 kJ/mol

CC(C)CCC(C)N(C)C + N -> CC(N)N(C)C + CCC(C)C; broken C-C in CC(C)CCC(C)N(C)C 335.5, N-H in N 448.6; formed C-N in CC(N)N(C)C 340.0, C-H in CCC(C)C 423.4; ΔH 784.1 - 763.4 = 20.7 kJ/mol

CC(C)CCC(C)O + C -> CCC(O)CCC(C)C + [H][H]; broken C-H in CC(C)CCC(C)O 427.9, C-H in C 438.0; formed C-C in CCC(O)CCC(C)C 375.4, H-H in [H][H] 435.4; ΔH 865.9 - 810.8 = 55.1 kJ/mol

CC(C)CCC(C)[N+](=O)[O-] + BrBr -> CC(CCBr)[N+](=O)[O-] + CC(C)Br; broken C-C in CC(C)CCC(C)[N+](=O)[O-] 367.8, Br-Br in BrBr 192.5; formed C-Br in CC(CCBr)[N+](=O)[O-] 297.1, C-Br in CC(C)Br 297.8; ΔH 560.3 - 594.9 = -34.6 kJ/mol